Conformers (calculated, isolated molecules, atoms numbered as in the SMILES, hydrogens last, machine-learned potential, ±0.1 kcal/mol)

O=Cc1cnncc1C[C@@H]1CC[C@@H]1OC(F)(F)F

conformer: shape, energy above the lowest (kcal/mol)
1: O1-C2-C3-C4 175°; C7-C8-C9-C10 -101°; C8-C9-C10-C11 175°; C12-C13-O14-C15 95°; C13-O14-C15-F16 -57°, 0.00
2: O1-C2-C3-C4 172°; C7-C8-C9-C10 66°; C8-C9-C10-C11 172°; C12-C13-O14-C15 82°; C13-O14-C15-F16 -58°, 0.60
3: O1-C2-C3-C4 -173°; C7-C8-C9-C10 98°; C8-C9-C10-C11 -67°; C12-C13-O14-C15 96°; C13-O14-C15-F16 -55°, 0.60
4: O1-C2-C3-C4 -174°; C7-C8-C9-C10 98°; C8-C9-C10-C11 -63°; C12-C13-O14-C15 153°; C13-O14-C15-F16 175°, 0.85
5: O1-C2-C3-C4 180°; C7-C8-C9-C10 -4°; C8-C9-C10-C11 -75°; C12-C13-O14-C15 165°; C13-O14-C15-F16 55°, 0.95

O=Cc1coc(C#COCC(=O)N[C@@H]2CSC[C@H]3CCCC[C@H]32)c1

1: O1-C2-C3-C4 0°; C8-O9-C10-C11 170°; O9-C10-C11-O12 -180°; C10-C11-N13-C14 -177°; C11-N13-C14-C15 -123°; N13 on C14 equatorial; C19 on C18 axial; C22 on C23 equatorial; C17 on C18 equatorial; C14 on C23 axial, 0.00
2: O1-C2-C3-C4 -179°; C8-O9-C10-C11 -64°; O9-C10-C11-O12 154°; C10-C11-N13-C14 169°; C11-N13-C14-C15 65°, 2.78
3: O1-C2-C3-C4 180°; C8-O9-C10-C11 -70°; O9-C10-C11-O12 165°; C10-C11-N13-C14 172°; C11-N13-C14-C15 -107°, 3.40
4: O1-C2-C3-C4 180°; C8-O9-C10-C11 72°; O9-C10-C11-O12 -161°; C10-C11-N13-C14 -177°; C11-N13-C14-C15 -158°, 4.66
5: O1-C2-C3-C4 0°; C8-O9-C10-C11 63°; O9-C10-C11-O12 34°; C10-C11-N13-C14 -176°; C11-N13-C14-C15 -126°; N13 on C14 equatorial; C19 on C18 axial; C22 on C23 equatorial; C17 on C18 equatorial; C14 on C23 axial, 4.84